# Calculated interaction energies (gas phase, molecules kept rigid in the shapes that they have in contact, zero with the same shapes far apart, ±0.004 eV)

## CC(=O)/C=N/N and CN, H···N

distance (Å)  energy (eV)
1.64          -0.121
1.84          -0.291
2.04          -0.328
2.24          -0.308
2.44          -0.266
2.74          -0.201
3.04          -0.147
3.54          -0.087
4.04          -0.053
5.04          -0.023
6.04          -0.012
8.04          -0.005

## CC#N and [SiH4], C···Si

distance (Å)  energy (eV)
3.15          -0.031
3.35          -0.068
3.55          -0.077
3.75          -0.072
3.95          -0.062
4.25          -0.047
4.55          -0.034
5.05          -0.019
5.55          -0.011
6.55          -0.005
7.55          -0.002
9.55          -0.001

## C1CO1 and O=c1cc[nH]c(=O)[nH]1, O···H

distance (Å)  energy (eV)
1.41          -0.157
1.61          -0.438
1.81          -0.499
2.01          -0.468
2.21          -0.406
2.51          -0.309
2.81          -0.231
3.31          -0.143
3.81          -0.092
4.81          -0.044
5.81          -0.025
7.81          -0.011

## C1CC1[C@@H]1CO1 and N#Cc1ccccc1, O···C

distance (Å)  energy (eV)
2.93          -0.139
3.13          -0.234
3.33          -0.256
3.53          -0.244
3.73          -0.219
4.03          -0.177
4.33          -0.140
4.83          -0.094
5.33          -0.064
6.33          -0.033
7.33          -0.019
9.33          -0.008

## CCCCCF and CNC(C)=O, C···C

distance (Å)  energy (eV)
3.24          -0.131
3.44          -0.213
3.64          -0.232
3.84          -0.220
4.04          -0.196
4.34          -0.155
4.64          -0.118
5.14          -0.075
5.64          -0.048
6.64          -0.023
7.64          -0.012
9.64          -0.005

## C=C(C)C1CC1 and CC(=O)O, C···H

distance (Å)  energy (eV)
1.87          -0.118
2.07          -0.232
2.27          -0.257
2.47          -0.242
2.67          -0.211
2.97          -0.159
3.27          -0.116
3.77          -0.066
4.27          -0.038
5.27          -0.014
6.27          -0.006
8.27          -0.002